**Geometry, computed (isolated molecules, Å, at the energy minimum)**

15
C9H5N
C 1.2154 2.1995 -0.8480
C -0.4889 -2.2145 2.8185
H -1.5235 -0.7906 -2.6053
H -1.6901 -2.1444 -0.5299
C 0.3979 0.3147 0.4760
C -0.9840 -0.4936 -1.7157
H -0.5380 -2.7686 3.7229
N -0.2527 0.6156 -1.8245
C -0.3725 -0.8422 0.5712
C -0.4335 -1.5845 1.7913
C -1.0810 -1.2536 -0.5580
H 2.4729 4.0819 -0.9761
H 0.9643 0.6753 1.3209
C 1.8872 3.1992 -0.9080
C 0.4265 1.0058 -0.7354
SMILES: C#Cc1ccnc(C#C)c1

19
C9H7NO2
C -1.0128 0.9881 0.9836
C 0.8603 0.3282 -0.4835
H -2.1767 1.9093 3.1323
C -0.2919 -0.0605 0.1895
H -3.6671 0.9953 2.7626
C 1.5462 -0.6270 -1.2322
H -0.5396 -3.2020 -0.5578
C -2.8121 1.5130 2.3448
H 1.2006 1.3498 -0.4178
H -3.1298 2.3283 1.7002
C 3.7404 -0.0084 -2.5548
C 2.7361 -0.2880 -1.9482
N -0.7900 -1.2987 0.1681
H 4.6237 0.2410 -3.0885
H 1.5332 -2.6976 -1.8282
C 1.0355 -1.9249 -1.2616
O -0.6273 2.1303 1.0564
O -2.1046 0.5269 1.5851
C -0.1241 -2.2032 -0.5499
SMILES: C#Cc1ccnc(C(=O)OC)c1

25
C11H13N
H -2.6461 1.5470 4.8532
C 1.6236 -1.5674 -1.1749
H 1.6428 -2.3785 -1.9039
C 1.1769 2.2379 0.3996
H 1.8899 3.0075 0.1318
H 0.4932 3.2455 2.1761
H 2.3592 -0.8190 -1.4613
H -0.1211 -1.2066 -3.2403
C -0.4999 1.3598 1.8468
C -2.0306 1.4940 3.9899
C -0.5747 0.2599 0.9892
H 0.5746 0.3656 -2.8090
N 1.1112 1.1924 -0.4226
C -0.1370 -0.3997 -2.5065
C 0.2239 -0.9488 -1.1233
C 0.2438 0.2089 -0.1363
H -1.8024 -1.6311 -0.7069
H -1.1358 0.0389 -2.5020
C -1.3304 1.4340 3.0090
H -0.5560 -2.4579 0.2410
C 0.4008 2.3771 1.5416
C -0.7852 -2.0237 -0.7327
H 1.9053 -1.9743 -0.2027
H -0.7578 -2.8267 -1.4689
H -1.2685 -0.5348 1.2130
SMILES: C#Cc1ccnc(C(C)(C)C)c1

20
C10H9N
C 0.0360 0.2481 -0.4797
H 0.1499 1.7921 -4.7847
H -0.6079 1.5343 3.3641
C -0.2159 -0.2791 -1.7422
H 0.3442 1.2797 -0.3839
H 1.8028 0.8290 3.1803
C -0.7335 -2.3422 -0.6623
C 1.2317 0.9415 2.2721
H -0.6071 1.9843 1.5995
H -1.0387 -3.3801 -0.6966
C -0.1990 1.3605 2.3811
H -0.8189 -2.0661 -2.7933
C -0.6126 -1.6155 -1.8344
H 1.7963 1.2794 1.4158
N -0.4947 -1.8461 0.5558
C -0.1146 -0.5659 0.6458
C 0.1365 -0.0647 2.0153
H -0.0262 -0.8171 2.7716
C 0.0449 1.2010 -3.9091
C -0.0733 0.5268 -2.9154
SMILES: C#Cc1ccnc(C2CC2)c1